# Isomers (computed, gas phase, 298.15 K)

## C13H22Si (±3 kJ/mol)

isomer                                  relative enthalpy (kJ/mol)
CC(C)Cc1cccc([Si](C)(C)C)c1             0
CC(C)(C)c1cccc([Si](C)(C)C)c1           1
CC(C)(C)c1ccc([Si](C)(C)C)cc1           1
Cc1ccc(CCC[Si](C)(C)C)cc1               6
C[Si](C)(C)[C@H]1C=C[C@@H](C2CCC2)C=C1  174
C[Si](C)(C)/C=C/C=C/C=C/C1CCC1          228

## C5H9Br (±1.2 kJ/mol)

isomer        relative enthalpy (kJ/mol)
CC(C)/C=C\Br  0
C=CCCCBr      3
CCC/C=C\Br    6

## C15H18N6O2 (±1.4 kJ/mol)

isomer                                                      relative enthalpy (kJ/mol)
CC[C@@]1([N+](=O)[O-])Cc2ncc(N(C)[C@@H]3CCc4n[nH]nc43)cc21  0
CC[C@@]1([N+](=O)[O-])Cc2ncc(N(C)[C@H]3CCc4n[nH]nc43)cc21   2

## C9H12O2 (±0.9 kJ/mol)

isomer                relative enthalpy (kJ/mol)
C=CCOC(=O)/C=C/C1CC1  0
C=CCOC(=O)/C=C\C1CC1  3

## C11H13NO (±1 kJ/mol)

isomer                 relative enthalpy (kJ/mol)
C=C/C(COc1ccccc1)=N\C  0
C=C/C(COc1ccccc1)=N/C  6

## C6H4ClNO2 (±1.9 kJ/mol)

isomer              relative enthalpy (kJ/mol)
O=C(O)c1cccc(Cl)n1  0
O=C(O)c1ccc(Cl)nc1  5
O=C(O)c1cc(Cl)ccn1  5
O=C(O)c1ccc(Cl)cn1  8
O=C(O)c1ccnc(Cl)c1  9
O=C(O)c1cnccc1Cl    31

## C16H26N3OPS (±1.3 kJ/mol)

isomer                                                 relative enthalpy (kJ/mol)
CC[P@@](C)c1noc(/C=N/[C@@H]2CC[C@@H]3CCC[C@H]3CCS2)n1  0
CC[P@@](C)c1noc(/C=N/[C@@H]2CC[C@H]3CCC[C@@H]3CCS2)n1  9
CC[P@@](C)c1noc(/C=N/[C@H]2CC[C@H]3CCC[C@H]3CCS2)n1    12
CC[P@@](C)c1noc(/C=N/[C@H]2CC[C@@H]3CCC[C@@H]3CCS2)n1  15

## C15H17N (±1.1 kJ/mol)

isomer                              relative enthalpy (kJ/mol)
CC#C[C@@H]1CCC=C[C@H]1c1ccc(N)cc1   0
CC#C[C@@H]1CCC=C[C@@H]1c1ccc(N)cc1  3